Vibrations of C#CC[P@](C)c1nc(O[C@@H](Oc2ccno2)n2ncnn2)co1, C12H11N6O4P, computed (isolated molecules, harmonic)

Harmonic vibrations (cm^-1): 17, 19, 26, 34, 37, 51, 58, 89, 97, 118, 132, 154, 181, 189, 210, 235, 246, 278, 297, 320, 328, 362, 427, 449, 472, 484, 508, 570, 634, 658, 667, 682, 687, 696, 710, 719, 722, 731, 737, 757, 796, 805, 816, 844, 902, 912, 913, 923, 924, 929, 956, 971, 1013, 1016, 1030, 1038, 1044, 1125, 1129, 1149, 1163, 1179, 1197, 1210, 1228, 1236, 1259, 1291, 1306, 1314, 1330, 1338, 1369, 1377, 1381, 1428, 1449, 1464, 1469, 1501, 1528, 1533, 1660, 1672, 2167, 3043, 3050, 3099, 3128, 3136, 3148, 3254, 3295, 3299, 3317, 3432
Zero-point energy: 6.464 eV
Entropy at 298.15 K (vibrations below 60 cm^-1 counted as 60): 639.9 J/(mol K)
Rotational constants (GHz): 0.458, 0.147, 0.142